## Geometry, calculated (gas phase, Å, at the energy minimum)

19
C6H8FN3O
H -0.0846 -2.4572 -2.3444
C 0.3291 -0.0791 0.7716
O -0.1694 -0.7303 -0.3635
N 0.6344 3.6172 1.3421
C -0.6770 -2.7582 -1.4832
H -0.6021 1.4049 -1.4183
H -1.7058 -2.4416 -1.6411
H -0.2500 -0.3431 1.6652
H 0.9111 -2.4567 -0.0542
C -0.1241 -2.1419 -0.2237
C 0.2541 1.3968 0.5484
C 0.6788 2.3190 1.4889
C -0.2342 1.9952 -0.5935
N -0.2827 3.3287 -0.7491
H -0.6550 -3.8439 -1.4086
N 0.1454 4.1168 0.2058
F 1.1750 1.8792 2.6390
H 1.3695 -0.3664 0.9675
H -0.7125 -2.4392 0.6510
SMILES: CCOCc1cnnnc1F